**Bond dissociation enthalpy by substituent, calculated (gas phase, 298.15 K, machine-learned potential, ±0.6 kcal/mol)**

{"substituent": "H", "molecule": "CC(=O)Nc1cccc(-c2ccccc2)c1", "product": "CC(=O)Nc1[c]c(-c2ccccc2)ccc1 + [H]", "bond_dissociation_enthalpy_kcal_per_mol": 112.6}
{"substituent": "vinyl", "molecule": "C=CCC(=O)Nc1cccc(-c2ccccc2)c1", "product": "C=CCC(=O)Nc1[c]c(-c2ccccc2)ccc1 + [H]", "bond_dissociation_enthalpy_kcal_per_mol": 112.7}
{"substituent": "mercapto", "molecule": "O=C(CS)Nc1cccc(-c2ccccc2)c1", "product": "O=C(CS)Nc1[c]c(-c2ccccc2)ccc1 + [H]", "bond_dissociation_enthalpy_kcal_per_mol": 112.8}
{"substituent": "bromo", "molecule": "O=C(CBr)Nc1cccc(-c2ccccc2)c1", "product": "O=C(CBr)Nc1[c]c(-c2ccccc2)ccc1 + [H]", "bond_dissociation_enthalpy_kcal_per_mol": 112.8}
{"substituent": "hydroxy", "molecule": "O=C(CO)Nc1cccc(-c2ccccc2)c1", "product": "O=C(CO)Nc1[c]c(-c2ccccc2)ccc1 + [H]", "bond_dissociation_enthalpy_kcal_per_mol": 112.8}
{"substituent": "chloro", "molecule": "O=C(CCl)Nc1cccc(-c2ccccc2)c1", "product": "O=C(CCl)Nc1[c]c(-c2ccccc2)ccc1 + [H]", "bond_dissociation_enthalpy_kcal_per_mol": 112.8}
{"substituent": "methoxy", "molecule": "COCC(=O)Nc1cccc(-c2ccccc2)c1", "product": "COCC(=O)Nc1[c]c(-c2ccccc2)ccc1 + [H]", "bond_dissociation_enthalpy_kcal_per_mol": 112.8}
{"substituent": "amino", "molecule": "NCC(=O)Nc1cccc(-c2ccccc2)c1", "product": "NCC(=O)Nc1[c]c(-c2ccccc2)ccc1 + [H]", "bond_dissociation_enthalpy_kcal_per_mol": 112.9}

{"substituent": "phenyl", "molecule": "CC(=O)c1cccc(OCc2ccccc2)c1", "product": "CC(=O)c1cccc([O])c1 + [CH2]c1ccccc1", "bond_dissociation_enthalpy_kcal_per_mol": 55.6}
{"substituent": "methoxycarbonyl", "molecule": "COC(=O)COc1cccc(C(C)=O)c1", "product": "[CH2]C(=O)OC + CC(=O)c1cccc([O])c1", "bond_dissociation_enthalpy_kcal_per_mol": 61.2}
{"substituent": "carbamoyl", "molecule": "CC(=O)c1cccc(OCC(N)=O)c1", "product": "CC(=O)c1cccc([O])c1 + [CH2]C(N)=O", "bond_dissociation_enthalpy_kcal_per_mol": 64.4}
{"substituent": "chloro", "molecule": "CC(=O)c1cccc(OCCl)c1", "product": "CC(=O)c1cccc([O])c1 + [CH2]Cl", "bond_dissociation_enthalpy_kcal_per_mol": 66.3}
{"substituent": "ethyl", "molecule": "CCCOc1cccc(C(C)=O)c1", "product": "[CH2]CC + CC(=O)c1cccc([O])c1", "bond_dissociation_enthalpy_kcal_per_mol": 69.0}
{"substituent": "aminomethyl", "molecule": "CC(=O)c1cccc(OCCN)c1", "product": "CC(=O)c1cccc([O])c1 + [CH2]CN", "bond_dissociation_enthalpy_kcal_per_mol": 69.7}
{"substituent": "hydroxymethyl", "molecule": "CC(=O)c1cccc(OCCO)c1", "product": "CC(=O)c1cccc([O])c1 + [CH2]CO", "bond_dissociation_enthalpy_kcal_per_mol": 69.7}
{"substituent": "fluoro", "molecule": "CC(=O)c1cccc(OCF)c1", "product": "CC(=O)c1cccc([O])c1 + [CH2]F", "bond_dissociation_enthalpy_kcal_per_mol": 74.3}